Bond strengths (computed, gas phase, 298.15 K, from a machine-learned potential, ±0.02 eV):

CCC(=O)OCSC:

| bond | radicals formed | bond dissociation enthalpy (eV) |
| --- | --- | --- |
| C-S | [CH2]OC(=O)CC + C[S] | 3.118 |
| C-S | CCC(=O)OC[S] + [CH3] | 3.185 |
| C-O | CCC([O])=O + [CH2]SC | 3.507 |
| C-C | [CH3] + [CH2]C(=O)OCSC | 3.759 |
| C-C | [CH2]C + CSCO[C]=O | 4.047 |
| C-H | C[CH]C(=O)OCSC + [H] | 4.057 |
| C-H | CCC(=O)O[CH]SC + [H] | 4.096 |
| C-H | [CH2]SCOC(=O)CC + [H] | 4.102 |
| C-O | CC[C]=O + CSC[O] | 4.211 |
| C-H | [CH2]CC(=O)OCSC + [H] | 4.416 |

CCC(=O)OC[N+](=O)[O-]:

| bond | radicals formed | bond dissociation enthalpy (eV) |
| --- | --- | --- |
| C-N | [CH2]OC(=O)CC + O=[N+][O-] | 2.564 |
| C-C | [CH3] + [CH2]C(=O)OC[N+](=O)[O-] | 3.776 |
| C-O | CCC([O])=O + [CH2][N+](=O)[O-] | 3.813 |
| C-H | C[CH]C(=O)OC[N+](=O)[O-] + [H] | 4.055 |
| C-C | [CH2]C + O=[C]OC[N+](=O)[O-] | 4.236 |
| C-H | CCC(=O)O[CH][N+](=O)[O-] + [H] | 4.312 |
| C-O | CC[C]=O + [O]C[N+](=O)[O-] | 4.314 |
| C-H | [CH2]CC(=O)OC[N+](=O)[O-] + [H] | 4.429 |

CCCC(=O)OCCO:

| bond | radicals formed | bond dissociation enthalpy (eV) |
| --- | --- | --- |
| C-C | [CH2]C + [CH2]C(=O)OCCO | 3.721 |
| C-C | [CH2]OC(=O)CCC + [CH2]O | 3.787 |
| C-O | CCCC([O])=O + [CH2]CO | 3.919 |
| C-C | [CH3] + [CH2]CC(=O)OCCO | 3.951 |
| C-H | CCCC(=O)OC[CH]O + [H] | 3.958 |
| C-C | [CH2]CC + O=[C]OCCO | 4.084 |
| C-H | CC[CH]C(=O)OCCO + [H] | 4.109 |
| C-O | [CH2]COC(=O)CCC + [OH] | 4.159 |
| C-H | C[CH]CC(=O)OCCO + [H] | 4.304 |
| C-H | CCCC(=O)O[CH]CO + [H] | 4.309 |
| C-O | CCC[C]=O + [O]CCO | 4.341 |
| C-H | [CH2]CCC(=O)OCCO + [H] | 4.419 |
| O-H | CCCC(=O)OCC[O] + [H] | 4.635 |

CCCC(=O)OCCl:

| bond | radicals formed | bond dissociation enthalpy (eV) |
| --- | --- | --- |
| C-Cl | [CH2]OC(=O)CCC + [Cl] | 3.580 |
| C-C | [CH2]C + [CH2]C(=O)OCCl | 3.718 |
| C-O | CCCC([O])=O + [CH2]Cl | 3.741 |
| C-C | [CH3] + [CH2]CC(=O)OCCl | 3.901 |
| C-H | CC[CH]C(=O)OCCl + [H] | 4.075 |
| C-C | [CH2]CC + O=[C]OCCl | 4.120 |
| C-O | CCC[C]=O + [O]CCl | 4.195 |
| C-H | CCCC(=O)O[CH]Cl + [H] | 4.274 |
| C-H | C[CH]CC(=O)OCCl + [H] | 4.303 |
| C-H | [CH2]CCC(=O)OCCl + [H] | 4.424 |

CCCC(=O)OCN:

| bond | radicals formed | bond dissociation enthalpy (eV) |
| --- | --- | --- |
| C-C | [CH2]C + [CH2]C(=O)OCN | 3.711 |
| C-O | CCCC([O])=O + [CH2]N | 3.770 |
| C-C | [CH3] + [CH2]CC(=O)OCN | 3.827 |
| C-N | [CH2]OC(=O)CCC + [NH2] | 3.917 |
| C-C | [CH2]CC + NCO[C]=O | 4.003 |
| C-H | CC[CH]C(=O)OCN + [H] | 4.086 |
| C-H | CCCC(=O)O[CH]N + [H] | 4.202 |
| C-O | CCC[C]=O + NC[O] | 4.300 |
| C-H | C[CH]CC(=O)OCN + [H] | 4.324 |
| C-H | [CH2]CCC(=O)OCN + [H] | 4.412 |
| N-H | CCCC(=O)OC[NH] + [H] | 4.487 |

CCCC(=O)OCO:

| bond | radicals formed | bond dissociation enthalpy (eV) |
| --- | --- | --- |
| C-C | [CH2]C + [CH2]C(=O)OCO | 3.711 |
| C-C | [CH3] + [CH2]CC(=O)OCO | 3.894 |
| C-O | CCCC([O])=O + [CH2]O | 4.029 |
| C-H | CC[CH]C(=O)OCO + [H] | 4.078 |
| C-C | [CH2]CC + O=[C]OCO | 4.113 |
| C-H | CCCC(=O)O[CH]O + [H] | 4.251 |
| C-H | C[CH]CC(=O)OCO + [H] | 4.296 |
| C-O | CCC[C]=O + [O]CO | 4.301 |
| C-O | [CH2]OC(=O)CCC + [OH] | 4.362 |
| C-H | [CH2]CCC(=O)OCO + [H] | 4.406 |
| O-H | CCCC(=O)OC[O] + [H] | 4.656 |

CCCC(=O)OCS:

| bond | radicals formed | bond dissociation enthalpy (eV) |
| --- | --- | --- |
| C-S | [CH2]OC(=O)CCC + [SH] | 3.233 |
| C-O | CCCC([O])=O + [CH2]S | 3.606 |
| C-C | [CH2]C + [CH2]C(=O)OCS | 3.714 |
| S-H | CCCC(=O)OC[S] + [H] | 3.809 |
| C-C | [CH3] + [CH2]CC(=O)OCS | 3.896 |
| C-H | CC[CH]C(=O)OCS + [H] | 4.081 |
| C-C | [CH2]CC + O=[C]OCS | 4.109 |
| C-H | CCCC(=O)O[CH]S + [H] | 4.198 |
| C-H | C[CH]CC(=O)OCS + [H] | 4.312 |
| C-O | CCC[C]=O + [O]CS | 4.317 |
| C-H | [CH2]CCC(=O)OCS + [H] | 4.417 |

CCCC(=O)OCSC:

| bond | radicals formed | bond dissociation enthalpy (eV) |
| --- | --- | --- |
| C-S | [CH2]OC(=O)CCC + C[S] | 3.123 |
| C-S | CCCC(=O)OC[S] + [CH3] | 3.189 |
| C-O | CCCC([O])=O + [CH2]SC | 3.507 |
| C-C | [CH2]C + [CH2]C(=O)OCSC | 3.720 |
| C-C | [CH3] + [CH2]CC(=O)OCSC | 3.898 |
| C-C | [CH2]CC + CSCO[C]=O | 4.065 |
| C-H | CC[CH]C(=O)OCSC + [H] | 4.088 |
| C-H | CCCC(=O)O[CH]SC + [H] | 4.100 |
| C-H | [CH2]SCOC(=O)CCC + [H] | 4.104 |
| C-O | CCC[C]=O + CSC[O] | 4.217 |
| C-H | C[CH]CC(=O)OCSC + [H] | 4.324 |
| C-H | [CH2]CCC(=O)OCSC + [H] | 4.410 |